Isomers (calculated, gas phase, 298.15 K, machine-learned potential, ±0.3 kcal/mol)

**C3H3N5**

| isomer | enthalpy above the lowest of these (kcal/mol) |
| --- | --- |
| N#Cc1nnc(N)[nH]1 | 0.0 |
| N#CNc1nc[nH]n1 | 1.7 |
| Cn1nnc(C#N)n1 | 23.0 |

**C8H8FN5O5**

| isomer | enthalpy above the lowest of these (kcal/mol) |
| --- | --- |
| O=C(O)c1nc2c(nc1NO)N[C@H](F)C[C@@H]2[N+](=O)[O-] | 0.0 |
| O=C(O)c1nc2c(nc1NO)N[C@H](F)C[C@H]2[N+](=O)[O-] | 0.5 |

**C11H10ClNO2**

| isomer | enthalpy above the lowest of these (kcal/mol) |
| --- | --- |
| C=C/C=N/OC(=O)Cc1ccc(Cl)cc1 | 0.0 |
| C=C/C=N\OC(=O)Cc1ccc(Cl)cc1 | 0.8 |